**Bonds broken and formed, computed (gas phase, 298.15 K, bond dissociation enthalpies in kJ/mol, ±2 kJ/mol)**

OCC=C=CCB(O)O + ClCl -> OCC=C=CC(Cl)B(O)O + Cl; broken C-H in OCC=C=CCB(O)O 361.5, Cl-Cl in ClCl 242.0; formed C-Cl in OCC=C=CC(Cl)B(O)O 278.1, H-Cl in Cl 431.1; ΔH 603.5 - 709.2 = -105.7 kJ/mol